Conformers, computed (isolated molecules, atoms numbered as in the SMILES, hydrogens last, machine-learned potential, ±0.1 kcal/mol)

CC(C)(C)[C@]1(CC(=O)c2ccncc2)CCCSC1

conformer	shape	energy above the lowest (kcal/mol)
1	C1-C2-C5-C6 50°; C2-C5-C6-C7 -76°; C5-C6-C7-O8 -42°; C6-C7-C9-C10 -168°; C2 on C5 equatorial; C6 on C5 axial	0.00
2	C1-C2-C5-C6 167°; C2-C5-C6-C7 160°; C5-C6-C7-O8 99°; C6-C7-C9-C10 176°; C2 on C5 equatorial; C6 on C5 axial	2.16
3	C1-C2-C5-C6 44°; C2-C5-C6-C7 54°; C5-C6-C7-O8 -104°; C6-C7-C9-C10 -154°	2.98
4	C1-C2-C5-C6 48°; C2-C5-C6-C7 156°; C5-C6-C7-O8 -90°; C6-C7-C9-C10 -165°	3.36
5	C1-C2-C5-C6 -68°; C2-C5-C6-C7 -78°; C5-C6-C7-O8 -15°; C6-C7-C9-C10 16°	3.66

CO[C@](O)(F)CSC

conformer	shape	energy above the lowest (kcal/mol)
1	C1-O2-C3-O4 52°; O2-C3-O4-H12 164°; O2-C3-C6-S7 -171°; C3-C6-S7-C8 -79°	0.00
2	C1-O2-C3-O4 54°; O2-C3-O4-H12 83°; O2-C3-C6-S7 -77°; C3-C6-S7-C8 80°	1.01
3	C1-O2-C3-O4 54°; O2-C3-O4-H12 177°; O2-C3-C6-S7 -168°; C3-C6-S7-C8 98°	1.79
4	C1-O2-C3-O4 -179°; O2-C3-O4-H12 -39°; O2-C3-C6-S7 -49°; C3-C6-S7-C8 -73°	2.83
5	C1-O2-C3-O4 52°; O2-C3-O4-H12 71°; O2-C3-C6-S7 -80°; C3-C6-S7-C8 -102°	3.03

COc1ccc([C@H](C)c2ocnc2Sc2nc(C)no2)cn1

conformer	shape	energy above the lowest (kcal/mol)
1	C1-O2-C3-C4 175°; C5-C6-C7-C8 59°; C6-C7-C9-O10 102°; N12-C13-S14-C15 -91°; C13-S14-C15-N16 8°	0.00
2	C1-O2-C3-C4 178°; C5-C6-C7-C8 69°; C6-C7-C9-O10 128°; N12-C13-S14-C15 -92°; C13-S14-C15-N16 -161°	0.90
3	C1-O2-C3-C4 -175°; C5-C6-C7-C8 -107°; C6-C7-C9-O10 131°; N12-C13-S14-C15 -89°; C13-S14-C15-N16 10°	1.62
4	C1-O2-C3-C4 -180°; C5-C6-C7-C8 -178°; C6-C7-C9-O10 60°; N12-C13-S14-C15 -83°; C13-S14-C15-N16 172°	2.31

CN(C)[C@](COC(=O)O)(C(=O)Nc1ccccc1)c1ccccc1

conformer	shape	energy above the lowest (kcal/mol)
1	C1-N2-C4-C5 -74°; N2-C4-C5-O6 63°; C4-C5-O6-C7 135°; C5-O6-C7-O8 -1°; O6-C7-O9-H33 180°; hydrogen bond N12-H···N2 2.14 Å	0.00
2	C1-N2-C4-C5 55°; N2-C4-C5-O6 73°; C4-C5-O6-C7 -117°; C5-O6-C7-O8 1°; O6-C7-O9-H33 1°; hydrogen bond N12-H···N2 2.15 Å	1.27
3	C1-N2-C4-C5 61°; N2-C4-C5-O6 163°; C4-C5-O6-C7 -168°; C5-O6-C7-O8 2°; O6-C7-O9-H33 -179°	3.08
4	C1-N2-C4-C5 178°; N2-C4-C5-O6 -52°; C4-C5-O6-C7 -173°; C5-O6-C7-O8 0°; O6-C7-O9-H33 -179°	4.83
5	C1-N2-C4-C5 -166°; N2-C4-C5-O6 77°; C4-C5-O6-C7 -136°; C5-O6-C7-O8 6°; O6-C7-O9-H33 4°; hydrogen bond N12-H···N2 1.98 Å	5.87

NS(=O)(=O)c1nnncc1OC(F)(F)F

conformer	shape	energy above the lowest (kcal/mol)
1	H16-N1-S2-O3 47°; N1-S2-C5-N6 0°; C9-C10-O11-C12 3°; C10-O11-C12-F13 -61°	0.00
2	H16-N1-S2-O3 138°; N1-S2-C5-N6 -122°; C9-C10-O11-C12 -6°; C10-O11-C12-F13 -58°	3.04

NC[C@H](CF)C[SiH3]

conformer	shape	energy above the lowest (kcal/mol)
1	H8-N1-C2-C3 164°; N1-C2-C3-C4 -63°; C2-C3-C4-F5 -67°; C2-C3-C6-Si7 -170°	0.00
2	H8-N1-C2-C3 173°; N1-C2-C3-C4 -64°; C2-C3-C4-F5 170°; C2-C3-C6-Si7 -178°	0.32
3	H8-N1-C2-C3 -70°; N1-C2-C3-C4 -64°; C2-C3-C4-F5 175°; C2-C3-C6-Si7 -73°	0.32
4	H8-N1-C2-C3 176°; N1-C2-C3-C4 78°; C2-C3-C4-F5 -63°; C2-C3-C6-Si7 -58°	0.49
5	H8-N1-C2-C3 -53°; N1-C2-C3-C4 -57°; C2-C3-C4-F5 -60°; C2-C3-C6-Si7 -167°	0.69